Relaxed molecules, computed positions (Å). Atoms in the order of the SMILES, hydrogens last

15
C4H7N3O
N 0.546 -1.873 2.987
N 1.088 -1.542 2.052
C 1.684 -1.146 0.955
C 0.920 -0.461 -0.073
O 1.475 -0.096 -1.096
C -0.558 -0.238 0.175
C -1.208 0.580 -0.924
N -0.667 1.936 -0.920
H 2.737 -1.354 0.872
H -0.684 0.272 1.133
H -1.039 -1.217 0.264
H -2.277 0.638 -0.722
H -1.076 0.061 -1.879
H 0.272 1.913 -1.297
H -1.214 2.530 -1.527

Bonds of each atom but hydrogen, with their lengths:
N1: N2 1.130
N2: N1 1.130, C3 1.310
C3: N2 1.310, C4 1.452, H9 1.077
C4: C3 1.452, O5 1.220, C6 1.515
O5: C4 1.220
C6: C4 1.515, C7 1.516, H10 1.093, H11 1.094
C7: C6 1.516, N8 1.460, H12 1.089, H13 1.095
N8: C7 1.460, H14 1.012, H15 1.010

Double bonds: N1=N2, N2=C3, C4=O5

SMILES: [N-]=[N+]=CC(=O)CCN

29
C10H17NO
C -1.470 -1.009 4.004
C -1.480 -0.766 2.694
C -2.124 0.426 2.059
C -1.133 1.239 1.233
N -0.637 0.428 0.130
C 0.247 0.931 -0.620
C 0.809 0.175 -1.793
C 0.278 -1.226 -1.896
C 0.991 -2.329 -1.181
C 1.061 -2.236 -2.683
O 0.704 2.197 -0.387
C 1.712 2.744 -1.227
H -0.983 -1.882 4.411
H -1.954 -0.339 4.703
H -0.983 -1.451 2.016
H -2.925 0.098 1.393
H -2.568 1.060 2.829
H -1.619 2.138 0.845
H -0.306 1.574 1.864
H 1.899 0.141 -1.715
H 0.588 0.733 -2.709
H -0.798 -1.301 -1.933
H 1.876 -2.065 -0.621
H 0.398 -3.118 -0.746
H 0.512 -2.965 -3.262
H 1.995 -1.919 -3.124
H 1.380 2.810 -2.262
H 2.634 2.168 -1.176
H 1.896 3.743 -0.849

Bonds of each atom but hydrogen, with their lengths:
C1: C2 1.332, H13 1.079, H14 1.082
C2: C1 1.332, C3 1.496, H15 1.084
C3: C2 1.496, C4 1.525, H16 1.092, H17 1.092
C4: C3 1.525, N5 1.456, H18 1.093, H19 1.093
N5: C4 1.456, C6 1.264
C6: N5 1.264, C7 1.504, O11 1.366
C7: C6 1.504, C8 1.502, H20 1.093, H21 1.095
C8: C7 1.502, C9 1.495, C10 1.501, H22 1.079
C9: C8 1.495, C10 1.507, H23 1.080, H24 1.079
C10: C8 1.501, C9 1.507, H25 1.081, H26 1.080
O11: C6 1.366, C12 1.422
C12: O11 1.422, H27 1.089, H28 1.088, H29 1.084

Double bonds: C1=C2, N5=C6

SMILES: C=CCC/N=C(/CC1CC1)OC